## Enthalpies of homolysis (calculated, gas phase, 298.15 K, some bonds left out, ±2 kJ/mol)

### CN(C)CC(=O)CN

bond,radicals formed,enthalpy of homolysis (kJ/mol)
C-N,[CH3] (methyl radical) + C[N]CC(=O)CN,328.5
C-N,C[N]C + [CH2]C(=O)CN,305.4
C-C,[CH2]N(C)C + NC[C]=O,311.0
C-C,CN(C)C[C]=O + [CH2]N,316.6
C-N,[CH2]C(=O)CN(C)C + [NH2] (amino radical),334.0
C-H,[CH2]N(C)CC(=O)CN + [H] (hydrogen atom),395.0
C-H,CN(C)[CH]C(=O)CN + [H] (hydrogen atom),327.0
C-H,CN(C)CC(=O)[CH]N + [H] (hydrogen atom),315.7
N-H,CN(C)CC(=O)C[NH] + [H] (hydrogen atom),418.4

### C=CC(C=O)CCl

bond,radicals formed,enthalpy of homolysis (kJ/mol)
C-C,[CH]=C (vinyl radical) + O=C[CH]CCl,381.6
C-C,C=C[CH]CCl + [CH]=O (formyl radical),283.6
C-C,C=C[CH]C=O + [CH2]Cl,281.2
C-Cl,[CH2]C(C=C)C=O + [Cl] (chlorine atom),352.3
C-H,[CH]=CC(C=O)CCl + [H] (hydrogen atom),466.4
C-H,C=[C]C(C=O)CCl + [H] (hydrogen atom),454.5
C-H,C=C[C](C=O)CCl + [H] (hydrogen atom),330.6
C-H,C=CC([C]=O)CCl + [H] (hydrogen atom),377.9
C-H,C=CC([CH]Cl)C=O + [H] (hydrogen atom),409.9

### C#CCN=CCCc1ccccc1

bond,radicals formed,enthalpy of homolysis (kJ/mol)
C-C,[C]#C + [CH2]N=CCCc1ccccc1,465.7
C-N,C#C[CH2] + [N]=CCCc1ccccc1,258.4
C-C,[CH]=NCC#C + [CH2]Cc1ccccc1,383.6
C-C,C#CCN=C[CH2] + [CH2]c1ccccc1 (benzyl radical),281.0
C-C,C#CCN=CC[CH2] + [c]1ccccc1 (phenyl radical),431.4
C-H,[C]#CCN=CCCc1ccccc1 + [H] (hydrogen atom),557.9
C-H,C#C[CH]N=CCCc1ccccc1 + [H] (hydrogen atom),334.8
C-H,C#CCN=[C]CCc1ccccc1 + [H] (hydrogen atom),405.7
C-H,C#CCN=C[CH]Cc1ccccc1 + [H] (hydrogen atom),366.1
C-H,C#CCN=CC[CH]c1ccccc1 + [H] (hydrogen atom),367.8
C-H,C#CCN=CCCc1[c]cccc1 + [H] (hydrogen atom),470.2
C-H,C#CCN=CCCc1c[c]ccc1 + [H] (hydrogen atom),470.1
C-H,C#CCN=CCCc1cc[c]cc1 + [H] (hydrogen atom),471.6

### FC(F)(F)CCc1ccccc1

bond,radicals formed,enthalpy of homolysis (kJ/mol)
C-F,[F] (fluorine atom) + F[C](F)CCc1ccccc1,534.1
C-C,F[C](F)F + [CH2]Cc1ccccc1,426.9
C-C,[CH2]C(F)(F)F + [CH2]c1ccccc1 (benzyl radical),338.9
C-C,[CH2]CC(F)(F)F + [c]1ccccc1 (phenyl radical),432.9
C-H,FC(F)(F)[CH]Cc1ccccc1 + [H] (hydrogen atom),428.9
C-H,FC(F)(F)C[CH]c1ccccc1 + [H] (hydrogen atom),372.7
C-H,FC(F)(F)CCc1[c]cccc1 + [H] (hydrogen atom),471.5
C-H,FC(F)(F)CCc1c[c]ccc1 + [H] (hydrogen atom),471.7
C-H,FC(F)(F)CCc1cc[c]cc1 + [H] (hydrogen atom),473.0

### NCCC(N)CCl

bond,radicals formed,enthalpy of homolysis (kJ/mol)
C-N,[NH2] (amino radical) + [CH2]CC(N)CCl,360.2
C-C,[CH2]N + [CH2]C(N)CCl,347.2
C-C,[CH2]CN + N[CH]CCl,340.0
C-N,NCC[CH]CCl + [NH2] (amino radical),359.8
C-C,N[CH]CCN + [CH2]Cl,349.5
C-Cl,[CH2]C(N)CCN + [Cl] (chlorine atom),361.7
N-H,[NH]CCC(N)CCl + [H] (hydrogen atom),418.7
C-H,N[CH]CC(N)CCl + [H] (hydrogen atom),386.2
C-H,NC[CH]C(N)CCl + [H] (hydrogen atom),421.7
C-H,NCC[C](N)CCl + [H] (hydrogen atom),376.7
N-H,[NH]C(CCl)CCN + [H] (hydrogen atom),422.4
C-H,NCCC(N)[CH]Cl + [H] (hydrogen atom),413.4

### N#CC1CC(F)CCC1=O

bond,radicals formed,enthalpy of homolysis (kJ/mol)
C-C,[C]#N + O=C1[CH]CC(F)CC1,455.3
C-F,N#CC1C[CH]CCC1=O + [F] (fluorine atom),477.9
C-H,N#C[C]1CC(F)CCC1=O + [H] (hydrogen atom),363.7
C-H,N#CC1[CH]C(F)CCC1=O + [H] (hydrogen atom),423.1
C-H,N#CC1C[C](F)CCC1=O + [H] (hydrogen atom),417.6
C-H,N#CC1CC(F)[CH]CC1=O + [H] (hydrogen atom),419.4
C-H,N#CC1CC(F)C[CH]C1=O + [H] (hydrogen atom),391.4

### NC(=O)C1CCCC(Br)O1

bond,radicals formed,enthalpy of homolysis (kJ/mol)
C-N,[NH2] (amino radical) + O=[C]C1CCCC(Br)O1,427.6
C-C,N[C]=O + BrC1CCC[CH]O1,364.4
C-Br,NC(=O)C1CCC[CH]O1 + [Br] (bromine atom),295.7
N-H,[NH]C(=O)C1CCCC(Br)O1 + [H] (hydrogen atom),484.7
C-H,NC(=O)[C]1CCCC(Br)O1 + [H] (hydrogen atom),378.0
C-H,NC(=O)C1[CH]CCC(Br)O1 + [H] (hydrogen atom),420.1
C-H,NC(=O)C1C[CH]CC(Br)O1 + [H] (hydrogen atom),418.4
C-H,NC(=O)C1CCC[C](Br)O1 + [H] (hydrogen atom),409.4